Calculated positions (Å) and forces (eV/Å, ±0.009), one bond to hydrogen stretched or pressed. Atoms in the order of the SMILES, hydrogens last

| molecule | bond | relaxed length (Å) | length (Å) | force on H, away from its neighbour (eV/Å) | energy above the relaxed shape (eV) |
| --- | --- | --- | --- | --- | --- |
| O=C(NS)N[C@@H]1CO1 | C7–H13 | 1.082 | 1.407 | -4.608 | 1.018 |
| CC(=O)[C@@H]1N[C@@H]1B(O)O | O8–H16 | 0.956 | 1.148 | -5.414 | 0.643 |
| CC(=O)C[C@@H](N)CC(=O)O | O10–H21 | 0.988 | 0.869 | 7.340 | 0.371 |

O=C(NS)N[C@@H]1CO1:

atom x y z Fx Fy Fz
O1 0.124 -1.045 2.007 0.021 0.011 0.032
C2 -0.291 -1.011 0.869 -0.034 -0.053 0.001
N3 -0.915 -2.124 0.316 0.006 0.004 -0.015
S4 -1.365 -2.333 -1.285 0.000 0.008 0.001
N5 -0.239 0.087 0.059 0.035 0.056 -0.014
C6 0.535 1.206 0.432 -0.087 0.128 0.147
C7 0.584 2.385 -0.417 1.052 3.381 1.809
O8 1.697 1.477 -0.349 -0.236 0.319 -0.127
H9 -0.900 -2.925 0.926 -0.004 -0.007 0.009
H10 -0.184 -2.710 -1.813 -0.004 -0.002 0.002
H11 -0.523 -0.015 -0.901 0.001 -0.005 -0.015
H12 0.671 1.272 1.500 0.004 -0.004 0.022
H13 0.809 3.654 0.147 -0.812 -4.128 -1.882
H14 0.049 2.375 -1.359 0.057 0.293 0.032

CC(=O)[C@@H]1N[C@@H]1B(O)O:

atom x y z Fx Fy Fz
C1 -0.844 -1.507 -1.077 0.015 -0.014 0.020
C2 0.367 -1.557 -0.191 0.008 0.000 0.009
O3 1.290 -2.319 -0.390 -0.014 0.009 -0.003
C4 0.452 -0.649 1.001 0.005 -0.014 -0.025
N5 -0.711 0.136 1.407 -0.012 0.002 0.011
C6 0.477 0.851 0.896 -0.050 -0.017 -0.014
B7 0.240 1.654 -0.440 0.201 -0.132 0.233
O8 1.245 2.219 -1.157 4.864 -0.799 1.648
O9 -1.024 1.813 -0.900 0.006 0.040 -0.063
H10 -0.877 -0.568 -1.628 0.005 0.018 -0.010
H11 -1.750 -1.557 -0.476 -0.007 -0.002 0.004
H12 -0.796 -2.335 -1.777 0.000 -0.010 -0.012
H13 1.082 -1.067 1.775 -0.001 -0.002 0.004
H14 -0.761 0.180 2.416 -0.005 -0.005 0.019
H15 1.126 1.300 1.642 0.006 0.017 0.004
H16 2.289 2.000 -0.733 -5.012 0.915 -1.843
H17 -1.630 1.368 -0.299 -0.010 -0.009 0.020

CC(=O)C[C@@H](N)CC(=O)O:

atom x y z Fx Fy Fz
C1 1.973 1.035 2.196 -0.019 -0.013 0.001
C2 0.798 1.200 1.271 -0.020 0.090 -0.014
O3 0.300 2.286 1.053 0.035 -0.071 0.031
C4 0.279 -0.060 0.616 -0.006 -0.032 -0.003
C5 -0.969 0.142 -0.231 0.018 0.075 -0.064
N6 -0.651 0.997 -1.385 -0.029 0.032 0.047
C7 -1.496 -1.197 -0.746 0.010 0.041 -0.002
C8 -0.489 -2.019 -1.539 -0.119 -0.259 0.155
O9 -0.408 -3.213 -1.437 0.027 0.091 -0.043
O10 0.295 -1.329 -2.375 1.358 -7.134 -0.831
H11 1.723 0.337 2.994 0.003 0.001 0.003
H12 2.812 0.608 1.648 0.011 -0.007 -0.004
H13 2.254 1.995 2.615 -0.001 0.012 -0.002
H14 1.089 -0.483 0.013 -0.001 0.016 0.003
H15 0.079 -0.794 1.401 -0.002 0.003 0.005
H16 -1.737 0.596 0.401 -0.006 -0.028 0.020
H17 -0.258 1.867 -1.049 -0.041 0.001 0.011
H18 -1.506 1.235 -1.874 0.028 0.000 0.015
H19 -1.838 -1.819 0.078 0.015 -0.018 -0.017
H20 -2.357 -1.018 -1.396 0.008 0.001 -0.004
H21 0.131 -0.482 -2.271 -1.268 7.200 0.691